Calculated electron affinities of radicals (gas phase, 298.15 K, machine-learned potential, ±0.02 eV)

radical: anion; electron affinity (eV)
- [O]C(=O)c1cccc(C(F)(F)F)c1: O=C([O-])c1cccc(C(F)(F)F)c1; 3.945
- [O]C(=O)c1cccc(CO)c1: O=C([O-])c1cccc(CO)c1; 3.730
- [O]Cc1cccc(C(=O)O)c1: O=C(O)c1cccc(C[O-])c1; 2.389
- [O]C(=O)c1cccc(F)c1: O=C([O-])c1cccc(F)c1; 3.796
- [O]C(=O)c1cccc(S)c1: O=C([O-])c1cccc(S)c1; 3.765
- O=C(O)c1cccc([S])c1: O=C(O)c1cccc([S-])c1; 2.652
- [O]c1cccc(C=O)c1: O=Cc1cccc([O-])c1; 2.735
- [O]Cc1cccc(CO)c1: [O-]Cc1cccc(CO)c1; 2.295
- [O]Cc1cccc(O)c1: [O-]Cc1cccc(O)c1; 2.257
- [O]c1cccc(CO)c1: [O-]c1cccc(CO)c1; 2.445
- [O]c1cccc(-c2ccccc2)c1: [O-]c1cccc(-c2ccccc2)c1; 2.428
- [O]c1cccc(C2CC2)c1: [O-]c1cccc(C2CC2)c1; 2.264
- [S]c1cccc(Br)c1: [S-]c1cccc(Br)c1; 2.673